Tautomers, calculated (gas phase, 298.15 K, from a machine-learned potential, ±0.5 kcal/mol):

tautomer A: tautomer B; ΔH (A to B) (kcal/mol); ΔG (A to B) (kcal/mol)
- C=CC1C=C(O)N(Cc2ccccc2)CC1: C=CC1CCN(Cc2ccccc2)C(=O)C1; -24.5; -24.0
- C=CC1C=C(O)N(Cl)CC1: C=CC1CCN(Cl)C(=O)C1; -17.9; -17.5
- C=CC1C=C(O)N(F)CC1: C=CC1CCN(F)C(=O)C1; -14.6; -14.0
- C=CC1C=C(O)N(N(C)C)CC1: C=CC1CCN(N(C)C)C(=O)C1; -19.1; -19.5